Computed geometry and vibrations of C=C(/C=C/C1CC1)P(C)C, C9H15P (isolated molecules, Å, at the energy minimum)

Vibrational wavenumbers, cm⁻¹: 41, 57, 89, 126, 157, 183, 198, 208, 246, 270, 278, 357, 387, 448, 550, 558, 639, 693, 701, 731, 782, 826, 830, 834, 869, 887, 910, 919, 924, 968, 992, 996, 1030, 1049, 1081, 1121, 1136, 1204, 1230, 1266, 1296, 1313, 1327, 1336, 1409, 1440, 1466, 1471, 1472, 1477, 1485, 1514, 1623, 1691, 3029, 3032, 3117, 3118, 3130, 3132, 3136, 3136, 3141, 3144, 3152, 3157, 3233, 3236, 3247
Zero-point energy: 134.7 kcal/mol
Entropy at 298.15 K (vibrations below 60 cm^-1 counted as 60): 455.9 J/(mol K)
Rotational constants (GHz): 2.383, 0.552, 0.489

25
C=C(/C=C/C1CC1)P(C)C C9H15P
H 1.636 1.399 0.147
C -0.709 -0.637 -0.275
C 1.752 1.167 1.204
H -0.305 1.233 -4.316
P 0.101 0.881 1.970
H 0.859 0.539 -3.093
H -0.525 -1.521 -2.915
C -0.156 0.594 -3.459
C -0.336 -0.692 1.143
C -0.903 0.480 -0.990
H 2.221 2.021 1.692
H -0.143 -1.981 2.830
C -1.256 0.518 -2.426
H 2.396 0.294 1.309
H 1.405 -0.497 3.544
H -1.721 -0.849 -4.108
H -0.192 -0.060 4.197
C -0.997 -0.646 -3.334
H -0.701 -2.766 1.258
C 0.657 0.294 3.614
H -0.847 -1.600 -0.756
C -0.388 -1.872 1.784
H -2.131 1.111 -2.659
H 1.091 1.145 4.138
H -0.809 1.445 -0.500